# Computed conformers (isolated molecules, atoms numbered as in the SMILES, hydrogens last, ±0.1 kcal/mol)

## C=CC[C@H](O)/C=C/c1ccc(N)cc1

conformer: shape, relative energy (kcal/mol)
1: C1-C2-C3-C4 -106°; C2-C3-C4-O5 62°; C3-C4-O5-H21 -47°; C3-C4-C6-C7 126°; C6-C7-C8-C9 -173°, 0.00
2: C1-C2-C3-C4 -118°; C2-C3-C4-O5 -61°; C3-C4-O5-H21 -174°; C3-C4-C6-C7 -123°; C6-C7-C8-C9 174°, 0.07
3: C1-C2-C3-C4 -105°; C2-C3-C4-O5 62°; C3-C4-O5-H21 -46°; C3-C4-C6-C7 123°; C6-C7-C8-C9 -13°, 0.09
4: C1-C2-C3-C4 108°; C2-C3-C4-O5 -61°; C3-C4-O5-H21 41°; C3-C4-C6-C7 -113°; C6-C7-C8-C9 -7°, 0.13
5: C1-C2-C3-C4 120°; C2-C3-C4-O5 63°; C3-C4-O5-H21 -171°; C3-C4-C6-C7 -123°; C6-C7-C8-C9 7°, 0.22

## C=CC[C@H](O)/C=C\c1ccc(N)cc1

1: C1-C2-C3-C4 107°; C2-C3-C4-O5 -61°; C3-C4-O5-H21 42°; C3-C4-C6-C7 -142°; C6-C7-C8-C9 147°, 0.00
2: C1-C2-C3-C4 107°; C2-C3-C4-O5 -62°; C3-C4-O5-H21 43°; C3-C4-C6-C7 -141°; C6-C7-C8-C9 145°, 0.10
3: C1-C2-C3-C4 -121°; C2-C3-C4-O5 -65°; C3-C4-O5-H21 178°; C3-C4-C6-C7 -108°; C6-C7-C8-C9 -147°, 0.51
4: C1-C2-C3-C4 -109°; C2-C3-C4-O5 -167°; C3-C4-O5-H21 -174°; C3-C4-C6-C7 -124°; C6-C7-C8-C9 -139°, 1.23
5: C1-C2-C3-C4 -121°; C2-C3-C4-O5 -172°; C3-C4-O5-H21 -137°; C3-C4-C6-C7 -149°; C6-C7-C8-C9 -28°, 1.26

## C=CC/C=C\[C@H](O)C(C)=O

1: C1-C2-C3-C4 7°; C2-C3-C4-C5 -111°; C4-C5-C6-O7 -127°; C5-C6-O7-H19 -125°; C5-C6-C8-C9 -57°; hydrogen bond O7-H···O10 1.97 Å, 0.00
2: C1-C2-C3-C4 5°; C2-C3-C4-C5 -114°; C4-C5-C6-O7 -129°; C5-C6-O7-H19 -114°; C5-C6-C8-C9 -70°; hydrogen bond O7-H···O10 1.98 Å, 0.20
3: C1-C2-C3-C4 116°; C2-C3-C4-C5 127°; C4-C5-C6-O7 -137°; C5-C6-O7-H19 -124°; C5-C6-C8-C9 -59°; hydrogen bond O7-H···O10 1.98 Å, 0.50
4: C1-C2-C3-C4 -118°; C2-C3-C4-C5 -114°; C4-C5-C6-O7 -131°; C5-C6-O7-H19 -122°; C5-C6-C8-C9 -61°; hydrogen bond O7-H···O10 1.97 Å, 0.51
5: C1-C2-C3-C4 -119°; C2-C3-C4-C5 112°; C4-C5-C6-O7 60°; C5-C6-O7-H19 -135°; C5-C6-C8-C9 -50°; hydrogen bond O7-H···O10 1.99 Å, 1.11

## C=CC/C=C\[C@H](O)C(F)(F)F

1: C1-C2-C3-C4 -116°; C2-C3-C4-C5 -111°; C4-C5-C6-O7 -145°; C5-C6-O7-H20 180°; C5-C6-C8-F9 175°, 0.00
2: C1-C2-C3-C4 118°; C2-C3-C4-C5 123°; C4-C5-C6-O7 -147°; C5-C6-O7-H20 179°; C5-C6-C8-F9 54°, 0.27
3: C1-C2-C3-C4 11°; C2-C3-C4-C5 -99°; C4-C5-C6-O7 -118°; C5-C6-O7-H20 -179°; C5-C6-C8-F9 -66°, 0.41
4: C1-C2-C3-C4 11°; C2-C3-C4-C5 -104°; C4-C5-C6-O7 -82°; C5-C6-O7-H20 -42°; C5-C6-C8-F9 63°, 0.56
5: C1-C2-C3-C4 -125°; C2-C3-C4-C5 105°; C4-C5-C6-O7 -144°; C5-C6-O7-H20 177°; C5-C6-C8-F9 -67°, 0.72

## C=CC/C=C/[C@H](O)C(F)F

1: C1-C2-C3-C4 -116°; C2-C3-C4-C5 -117°; C4-C5-C6-O7 2°; C5-C6-O7-H19 177°; C5-C6-C8-F9 -62°, 0.00
2: C1-C2-C3-C4 8°; C2-C3-C4-C5 -118°; C4-C5-C6-O7 1°; C5-C6-O7-H19 178°; C5-C6-C8-F9 -62°, 0.03
3: C1-C2-C3-C4 -8°; C2-C3-C4-C5 116°; C4-C5-C6-O7 1°; C5-C6-O7-H19 178°; C5-C6-C8-F9 -63°, 0.04
4: C1-C2-C3-C4 121°; C2-C3-C4-C5 -120°; C4-C5-C6-O7 3°; C5-C6-O7-H19 180°; C5-C6-C8-F9 -180°, 0.27
5: C1-C2-C3-C4 -118°; C2-C3-C4-C5 -116°; C4-C5-C6-O7 -127°; C5-C6-O7-H19 -178°; C5-C6-C8-F9 -67°, 0.57

## C=CC/C=C/[C@H](O)C1CCC1

1: C1-C2-C3-C4 -116°; C2-C3-C4-C5 -120°; C4-C5-C6-O7 -120°; C5-C6-O7-H20 52°; C5-C6-C8-C9 66°, 0.00
2: C1-C2-C3-C4 -117°; C2-C3-C4-C5 -117°; C4-C5-C6-O7 -120°; C5-C6-O7-H20 53°; C5-C6-C8-C9 -74°, 0.38
3: C1-C2-C3-C4 -9°; C2-C3-C4-C5 117°; C4-C5-C6-O7 -121°; C5-C6-O7-H20 52°; C5-C6-C8-C9 -172°, 0.39
4: C1-C2-C3-C4 -117°; C2-C3-C4-C5 -117°; C4-C5-C6-O7 -127°; C5-C6-O7-H20 -170°; C5-C6-C8-C9 -175°, 0.64
5: C1-C2-C3-C4 10°; C2-C3-C4-C5 -113°; C4-C5-C6-O7 12°; C5-C6-O7-H20 58°; C5-C6-C8-C9 -169°, 0.66